Bond strengths of COC(Cl)(Cc1ccc(Cl)cc1)OC (computed, isolated molecules, 298.15 K, some bonds left out, machine-learned potential, ±0.6 kcal/mol):

bond: radicals formed | bond dissociation enthalpy (kcal/mol)
C-H: COC(Cl)(Cc1c[c]c(Cl)cc1)OC + [H] | 114.3
C-H: COC(Cl)(Cc1[c]cc(Cl)cc1)OC + [H] | 112.1
C-C: [CH2]C(Cl)(OC)OC + Clc1cc[c]cc1 | 104.5
C-H: [CH2]OC(Cl)(Cc1ccc(Cl)cc1)OC + [H] | 98.0
C-Cl: COC(Cl)(Cc1cc[c]cc1)OC + [Cl] | 97.1
C-H: COC(Cl)([CH]c1ccc(Cl)cc1)OC + [H] | 90.2
C-O: C[O] + CO[C](Cl)Cc1ccc(Cl)cc1 | 88.9
C-Cl: CO[C](Cc1ccc(Cl)cc1)OC + [Cl] | 85.1
C-C: CO[C](Cl)OC + [CH2]c1ccc(Cl)cc1 | 75.6